Tautomeric equilibria, computed (gas phase, 298.15 K, machine-learned potential, ±3 kJ/mol)

tautomer A: tautomer B | ΔH (A to B) (kJ/mol) | ΔG (A to B) (kJ/mol)
- CC(=O)c1ccc(Cc2ccccc2)[nH]1: CC(=O)C1C=CC(Cc2ccccc2)=N1 | 82 | 84
- CC(=O)c1ccc(Cc2ccccc2)[nH]1: C=C(O)C1C=CC(Cc2ccccc2)=N1 | 135 | 138
- CC(=O)c1ccc(Cc2ccccc2)[nH]1: CC(O)=C1C=CC(Cc2ccccc2)=N1 | 59 | 62
- CC(=O)c1ccc(Cc2ccccc2)[nH]1: C=C(O)C1C=CC(=Cc2ccccc2)N1 | 138 | 142
- CC(=O)c1cscc1C=O: C=C(O)c1cscc1C=O | 42 | 47
- Nc1cc(C=O)on1: N=c1cc(C=O)o[nH]1 | 89 | 89